Conformers of CS[C@H](C)CCCN (calculated, isolated molecules, atoms numbered as in the SMILES, hydrogens last, ±0.4 kJ/mol)

conformer: shape | relative energy (kJ/mol)
- 1: C1-S2-C3-C4 73°; S2-C3-C5-C6 -59°; C3-C5-C6-C7 166°; C5-C6-C7-N8 -69°; C6-C7-N8-H22 172° | 0.0
- 2: C1-S2-C3-C4 -70°; S2-C3-C5-C6 -67°; C3-C5-C6-C7 -174°; C5-C6-C7-N8 65°; C6-C7-N8-H22 68° | 1.2
- 3: C1-S2-C3-C4 -166°; S2-C3-C5-C6 -177°; C3-C5-C6-C7 55°; C5-C6-C7-N8 55°; C6-C7-N8-H22 63° | 2.1
- 4: C1-S2-C3-C4 -76°; S2-C3-C5-C6 -61°; C3-C5-C6-C7 -64°; C5-C6-C7-N8 71°; C6-C7-N8-H22 53° | 2.3
- 5: C1-S2-C3-C4 71°; S2-C3-C5-C6 -51°; C3-C5-C6-C7 -59°; C5-C6-C7-N8 -177°; C6-C7-N8-H22 -62° | 2.3